**Conformers, computed (gas phase, atoms numbered as in the SMILES, hydrogens last, from a machine-learned potential, ±0.004 eV)**

O=CC[C@H](CCO)Cc1ccco1:

| conformer | shape | relative energy (eV) |
| --- | --- | --- |
| 1 | O1-C2-C3-C4 -11°; C2-C3-C4-C5 83°; C3-C4-C5-C6 -53°; C4-C5-C6-O7 -65°; C5-C6-O7-H22 84°; hydrogen bond O7-H···O1 1.94 Å | 0.000 |
| 2 | O1-C2-C3-C4 120°; C2-C3-C4-C5 -57°; C3-C4-C5-C6 -56°; C4-C5-C6-O7 -62°; C5-C6-O7-H22 -52° | 0.039 |
| 3 | O1-C2-C3-C4 8°; C2-C3-C4-C5 -170°; C3-C4-C5-C6 68°; C4-C5-C6-O7 64°; C5-C6-O7-H22 -67° | 0.050 |
| 4 | O1-C2-C3-C4 7°; C2-C3-C4-C5 -166°; C3-C4-C5-C6 -77°; C4-C5-C6-O7 63°; C5-C6-O7-H22 -95° | 0.055 |
| 5 | O1-C2-C3-C4 95°; C2-C3-C4-C5 56°; C3-C4-C5-C6 62°; C4-C5-C6-O7 -74°; C5-C6-O7-H22 -175° | 0.066 |

COC(=O)[C@@H]1CC[C@](C)(SC)CC1:

| conformer | shape | relative energy (eV) |
| --- | --- | --- |
| 1 | C1-O2-C3-O4 0°; O2-C3-C5-C6 -46°; C7-C8-S10-C11 -175°; C3 on C5 axial; C9 on C8 axial; S10 on C8 equatorial | 0.000 |
| 2 | C1-O2-C3-O4 -1°; O2-C3-C5-C6 -44°; C7-C8-S10-C11 65°; C3 on C5 axial; C9 on C8 axial; S10 on C8 equatorial | 0.003 |
| 3 | C1-O2-C3-O4 1°; O2-C3-C5-C6 -169°; C7-C8-S10-C11 170° | 0.134 |
| 4 | C1-O2-C3-O4 -1°; O2-C3-C5-C6 -62°; C7-C8-S10-C11 71° | 0.135 |
| 5 | C1-O2-C3-O4 1°; O2-C3-C5-C6 -154°; C7-C8-S10-C11 72° | 0.159 |

C=CC[C@](N)(C#N)COC:

| conformer | shape | relative energy (eV) |
| --- | --- | --- |
| 1 | C1-C2-C3-C4 -111°; C2-C3-C4-N5 63°; C3-C4-N5-H16 -61°; C3-C4-C8-O9 -178°; C4-C8-O9-C10 180° | 0.000 |
| 2 | C1-C2-C3-C4 -112°; C2-C3-C4-N5 64°; C3-C4-N5-H16 -50°; C3-C4-C8-O9 61°; C4-C8-O9-C10 175° | 0.032 |
| 3 | C1-C2-C3-C4 -124°; C2-C3-C4-N5 -61°; C3-C4-N5-H16 -68°; C3-C4-C8-O9 -180°; C4-C8-O9-C10 180° | 0.048 |
| 4 | C1-C2-C3-C4 -104°; C2-C3-C4-N5 -177°; C3-C4-N5-H16 176°; C3-C4-C8-O9 -175°; C4-C8-O9-C10 -178° | 0.067 |
| 5 | C1-C2-C3-C4 -118°; C2-C3-C4-N5 -61°; C3-C4-N5-H16 -176°; C3-C4-C8-O9 58°; C4-C8-O9-C10 179° | 0.086 |

COc1ccc(/C=C(/C)c2cccs2)cc1:

| conformer | shape | relative energy (eV) |
| --- | --- | --- |
| 1 | C1-O2-C3-C4 -1°; C5-C6-C7-C8 140°; C7-C8-C10-C11 -41° | 0.000 |
| 2 | C1-O2-C3-C4 -1°; C5-C6-C7-C8 -41°; C7-C8-C10-C11 -45° | 0.001 |
| 3 | C1-O2-C3-C4 178°; C5-C6-C7-C8 -39°; C7-C8-C10-C11 134° | 0.013 |
| 4 | C1-O2-C3-C4 -180°; C5-C6-C7-C8 -50°; C7-C8-C10-C11 151° | 0.018 |